## Geometry and vibrations of CC(=O)N[C@@H]1CC[C@H]2NCNC[C@@H]2C1, C10H19N3O (computed, gas phase, Å, at the energy minimum)

Harmonic vibrations (cm^-1): 35, 46, 60, 76, 139, 158, 231, 243, 271, 284, 355, 367, 385, 392, 418, 460, 473, 482, 516, 568, 624, 629, 674, 755, 785, 854, 865, 906, 931, 935, 968, 989, 1001, 1021, 1048, 1059, 1066, 1077, 1098, 1127, 1134, 1157, 1171, 1182, 1192, 1203, 1226, 1250, 1268, 1283, 1285, 1309, 1318, 1339, 1347, 1352, 1366, 1387, 1396, 1403, 1414, 1416, 1442, 1476, 1480, 1487, 1493, 1494, 1496, 1502, 1508, 1522, 1546, 1742, 2844, 2877, 2919, 2994, 3018, 3030, 3039, 3056, 3057, 3070, 3076, 3078, 3095, 3100, 3140, 3149, 3520, 3539, 3645
Zero-point energy: 779 kJ/mol
Entropy at 298.15 K (vibrations below 60 cm^-1 counted as 60): 483.5 J/(mol K)
Rotational constants (GHz): 1.924, 0.314, 0.285

33
C10H19N3O
C 1.7648 4.6750 -0.3058
C 1.9257 3.1798 -0.1747
O 3.0219 2.6456 -0.1874
N 0.7751 2.4716 -0.0356
C 0.7725 1.0220 0.0431
C 0.9010 0.3812 -1.3371
C 0.8689 -1.1393 -1.2353
C -0.3991 -1.6006 -0.5398
N -0.4232 -3.0493 -0.3923
C -1.6645 -3.4886 0.2201
N -1.7336 -2.9442 1.5644
C -1.7739 -1.4875 1.5292
C -0.5150 -0.9749 0.8476
C -0.4862 0.5445 0.7535
H 2.1173 4.9765 -1.2898
H 0.7379 5.0097 -0.1750
H 2.3981 5.1554 0.4354
H -0.1026 2.9549 -0.0997
H 1.6485 0.7434 0.6321
H 0.0701 0.7291 -1.9593
H 1.8260 0.7227 -1.8003
H 1.7287 -1.4989 -0.6650
H 0.9334 -1.5861 -2.2303
H -1.2676 -1.2478 -1.1289
H -0.3203 -3.4882 -1.2988
H -2.5373 -3.1651 -0.3828
H -1.6671 -4.5755 0.2773
H -2.5557 -3.3046 2.0295
H -1.8351 -1.1101 2.5504
H -2.6498 -1.1077 0.9759
H 0.3449 -1.3198 1.4294
H -0.5372 0.9852 1.7517
H -1.3669 0.8915 0.1985